## Bonds broken and formed (calculated, isolated molecules, 298.15 K, bond dissociation enthalpies in kcal/mol, ±0.5 kcal/mol)

C1CCCCC1 + CCl -> CC1CCCCC1 + Cl; broken C-H in C1CCCCC1 99.0, C-Cl in CCl 83.6; formed C-C in CC1CCCCC1 89.3, H-Cl in Cl 103.0; ΔH 182.6 - 192.3 = -9.7 kcal/mol

C=CCC1CCCCC1 + Cl -> C=CCC1CCCCC1Cl + [H][H]; broken C-H in C=CCC1CCCCC1 97.6, Cl-H in Cl 103.0; formed C-Cl in C=CCC1CCCCC1Cl 86.5, H-H in [H][H] 104.1; ΔH 200.6 - 190.6 = 10.0 kcal/mol